## Reaction thermochemistry, calculated (gas phase, 298.15 K, ±2 to 5 kJ/mol)

reaction: ΔH (kJ/mol); ΔG (kJ/mol); log10 K
CC(c1cccnc1)c1c[nH]c(C(CO)[N+](=O)[O-])c1 + methane, C ⇌ CCc1c[nH]c(C(CO)[N+](=O)[O-])c1 + 3-methylpyridine, Cc1cccnc1: 18.4; 1.7; -0.3
CC(c1cccnc1)c1c[nH]c(C(CO)[N+](=O)[O-])c1 + 3 hydrogen, [H][H] ⇌ CC(c1cccnc1)c1c[nH]c(C(N)CO)c1 + 2 water, O: -436.1; -422.7; 74.1
CC(c1cccnc1)c1c[nH]c(C(CO)[N+](=O)[O-])c1 + chlorine, ClCl ⇌ CC(c1c[nH]c(C(CO)[N+](=O)[O-])c1)c1cccnc1Cl + hydrogen chloride, Cl: -132.0; -127.5; 22.3
CC(c1cccnc1)c1c[nH]c(C(CO)[N+](=O)[O-])c1 + chlorine, ClCl ⇌ CC(c1c[nH]c(C(CO)[N+](=O)[O-])c1)c1cnccc1Cl + hydrogen chloride, Cl: -116.0; -111.9; 19.6
CC(c1cccnc1)c1c[nH]c(C(CO)[N+](=O)[O-])c1 ⇌ C=C(c1cc(C(C)c2cccnc2)c[nH]1)[N+](=O)[O-] + water, O: 43.4; -5.5; 1.0
CC(c1cccnc1)c1c[nH]c(C(CO)[N+](=O)[O-])c1 ⇌ CC(c1cccnc1)c1c[nH]c(C(C=O)[N+](=O)[O-])c1 + hydrogen, [H][H]: 102.0; 61.5; -10.8
CC(c1cccnc1)c1c[nH]c(C(CO)[N+](=O)[O-])c1 + methane, C ⇌ Cc1cc(C(C)c2cccnc2)c[nH]1 + O=[N+]([O-])CCO: 26.4; 10.1; -1.8
CC(c1cccnc1)c1c[nH]c(C(CO)[N+](=O)[O-])c1 + nitric acid, O[N+](=O)[O-] ⇌ CC(c1cccnc1)c1c[nH]c(C(CO)[N+](=O)[O-])c1[N+](=O)[O-] + water, O: -123.3; -114.7; 20.1
CC(=O)Nc1cc(C(C)=O)no1 + nitric acid, O[N+](=O)[O-] ⇌ CC(=O)Nc1onc(C(C)=O)c1[N+](=O)[O-] + water, O: -83.7; -72.8; 12.8
CC(=O)Nc1cc(C(C)=O)no1 + hydrogen, [H][H] ⇌ CC(=O)Nc1cc(C(C)O)no1: -60.5; -22.2; 3.9
CC(=O)Nc1cc(C(C)=O)no1 + methylamine, CN ⇌ CN=C(C)c1cc(NC(C)=O)on1 + water, O: -11.0; -6.2; 1.1
CC(=O)Nc1cc(C(C)=O)no1 + chlorine, ClCl ⇌ CC(=O)c1cc(NC(=O)CCl)on1 + hydrogen chloride, Cl: -108.5; -103.1; 18.1
CC(=O)Nc1cc(C(C)=O)no1 + chlorine, ClCl ⇌ CC(=O)Nc1cc(C(=O)CCl)no1 + hydrogen chloride, Cl: -98.6; -94.9; 16.6
CC(=O)Nc1cc(C(C)=O)no1 + methane, C ⇌ CC(=O)Nc1cc(C)no1 + acetaldehyde, CC=O: 27.3; 18.8; -3.3
CC(=O)Nc1cc(C(C)=O)no1 + hydrogen cyanide, C#N ⇌ CC(=O)Nc1cc(C(C)(O)C#N)no1: -35.4; 13.9; -2.4
CC(=O)Nc1cc(C(C)=O)no1 + hydroxylamine, NO ⇌ CC(=O)Nc1cc(C(C)=NO)no1 + water, O: -53.0; -45.9; 8.0
N#CC=CC(F)F + methane, C ⇌ acrylonitrile, C=CC#N + CC(F)F: -3.7; -10.8; 1.9
N#CC=CC(F)F + hydrogen chloride, Cl ⇌ N#CC(Cl)CC(F)F: -48.1; -3.2; 0.6
N#CC=CC(F)F + water, O ⇌ N#CCC(O)C(F)F: -53.1; -5.4; 0.9
N#CC=CC(F)F + 1,3-butadiene, C=CC=C ⇌ N#CC1CC=CCC1C(F)F: -182.5; -119.6; 21.0
N#CC=CC(F)F + chlorine, ClCl ⇌ N#CC=CC(F)(F)Cl + hydrogen chloride, Cl: -121.0; -117.9; 20.6
N#CC=CC(F)F + hydrogen chloride, Cl ⇌ N#CCC(Cl)C(F)F: -59.3; -13.9; 2.4
N#CC=CC(F)F + hydrogen, [H][H] ⇌ N#CCCC(F)F: -137.7; -101.6; 17.8
N#CC=CC(F)F + bromine, BrBr ⇌ N#CC(Br)C(Br)C(F)F: -82.5; -33.7; 5.9
O=Cc1cc(Br)ccn1 + hydroxylamine, NO ⇌ ON=Cc1cc(Br)ccn1 + water, O: -57.8; -52.4; 9.2
O=Cc1cc(Br)ccn1 + chlorine, ClCl ⇌ O=Cc1cc(Br)c(Cl)cn1 + hydrogen chloride, Cl: -110.9; -108.5; 19.0
O=Cc1cc(Br)ccn1 + nitric acid, O[N+](=O)[O-] ⇌ O=Cc1cc(Br)c([N+](=O)[O-])cn1 + water, O: -85.8; -80.5; 14.1
O=Cc1cc(Br)ccn1 + water, O ⇌ OC(O)c1cc(Br)ccn1: -26.2; 21.3; -3.7
O=Cc1cc(Br)ccn1 + hydrogen peroxide, OO ⇌ O=C(O)c1cc(Br)ccn1 + water, O: -367.0; -359.9; 63.1
O=Cc1cc(Br)ccn1 + methylamine, CN ⇌ CN=Cc1cc(Br)ccn1 + water, O: -28.6; -23.5; 4.1
O=Cc1cc(Br)ccn1 + chlorine, ClCl ⇌ O=Cc1cc(Br)cc(Cl)n1 + hydrogen chloride, Cl: -123.4; -121.4; 21.3
O=Cc1cc(Br)ccn1 + hydrogen cyanide, C#N ⇌ N#CC(O)c1cc(Br)ccn1: -50.1; -3.1; 0.5
COC1COC(=O)C1 + chlorine, ClCl ⇌ O=C1CC(OCCl)CO1 + hydrogen chloride, Cl: -132.0; -129.2; 22.6
COC1COC(=O)C1 + chlorine, ClCl ⇌ COC1CC(=O)OC1Cl + hydrogen chloride, Cl: -125.4; -121.8; 21.3
CSC1CCCCC1CO ⇌ C=C1CCCCC1SC + water, O: 30.3; -19.0; 3.3
CSC1CCCCC1CO + chlorine, ClCl ⇌ CSC1CCC(Cl)CC1CO + hydrogen chloride, Cl: -130.7; -130.3; 22.8
CSC1CCCCC1CO + chlorine, ClCl ⇌ CSC1C(Cl)CCCC1CO + hydrogen chloride, Cl: -125.4; -122.9; 21.5
CSC1CCCCC1CO ⇌ CSC1CCCCC1C=O + hydrogen, [H][H]: 76.7; 37.9; -6.6
CSC1CCCCC1CO + methane, C ⇌ methanol, CO + CSC1CCCCC1C: 30.0; 18.5; -3.2
CSC1CCCCC1CO + hydrogen peroxide, OO ⇌ CS(=O)C1CCCCC1CO + water, O: -221.9; -212.7; 37.3
CCNC(=O)C(N)N(C)C + methane, C ⇌ CCNC(C)=O + CN(C)CN: 32.7; 17.7; -3.1
CCNC(=O)C(N)N(C)C + chlorine, ClCl ⇌ CCNC(=O)C(N)(Cl)N(C)C + hydrogen chloride, Cl: -133.4; -131.5; 23.0
CCNC(=O)C(N)N(C)C + chlorine, ClCl ⇌ CC(Cl)NC(=O)C(N)N(C)C + hydrogen chloride, Cl: -132.1; -128.9; 22.6
CCNC(=O)C(N)N(C)C + water, O ⇌ ethylamine, CCN + CN(C)C(N)C(=O)O: 47.3; 41.2; -7.2
CN(C)CNS(=O)(=O)c1cccc(F)c1 + chlorine, ClCl ⇌ CN(CCl)CNS(=O)(=O)c1cccc(F)c1 + hydrogen chloride, Cl: -143.0; -139.7; 24.5
CN(C)CNS(=O)(=O)c1cccc(F)c1 + chlorine, ClCl ⇌ CN(C)CNS(=O)(=O)c1cc(F)ccc1Cl + hydrogen chloride, Cl: -111.7; -107.2; 18.8
CN(C)CNS(=O)(=O)c1cccc(F)c1 + nitric acid, O[N+](=O)[O-] ⇌ CN(C)CNS(=O)(=O)c1cc(F)ccc1[N+](=O)[O-] + water, O: -101.9; -94.1; 16.5
CN(C)CNS(=O)(=O)c1cccc(F)c1 + chlorine, ClCl ⇌ CN(C)C(Cl)NS(=O)(=O)c1cccc(F)c1 + hydrogen chloride, Cl: -145.4; -141.7; 24.8
CN(C)CNS(=O)(=O)c1cccc(F)c1 + nitric acid, O[N+](=O)[O-] ⇌ CN(C)CNS(=O)(=O)c1ccc([N+](=O)[O-])c(F)c1 + water, O: -93.2; -87.1; 15.3
CN(C)CNS(=O)(=O)c1cccc(F)c1 + chlorine, ClCl ⇌ CN(C)CNS(=O)(=O)c1ccc(Cl)c(F)c1 + hydrogen chloride, Cl: -109.8; -107.1; 18.8
CCOC1CCCc2cc(C(F)(F)F)cc(Br)c21 + methane, C ⇌ CCOC1CCCc2cc(C)cc(Br)c21 + fluoroform, FC(F)F: 19.6; 8.4; -1.5
CCOC1CCCc2cc(C(F)(F)F)cc(Br)c21 + chlorine, ClCl ⇌ CCOC1CCC(Cl)c2cc(C(F)(F)F)cc(Br)c21 + hydrogen chloride, Cl: -125.6; -122.9; 21.5
CCOC1CCCc2cc(C(F)(F)F)cc(Br)c21 + nitric acid, O[N+](=O)[O-] ⇌ CCOC1CCCc2cc(C(F)(F)F)c([N+](=O)[O-])c(Br)c21 + water, O: -78.3; -71.9; 12.6
CCOC1CCCc2cc(C(F)(F)F)cc(Br)c21 + methane, C ⇌ ethane, CC + COC1CCCc2cc(C(F)(F)F)cc(Br)c21: 25.8; 21.3; -3.7
CCOC1CCCc2cc(C(F)(F)F)cc(Br)c21 + chlorine, ClCl ⇌ CCOC1CCCc2c(Cl)c(C(F)(F)F)cc(Br)c21 + hydrogen chloride, Cl: -108.6; -105.0; 18.4
CCOC1CCCc2cc(C(F)(F)F)cc(Br)c21 + hydrogen chloride, Cl ⇌ CCOC1CCCc2cc(C(F)(F)F)cc(Cl)c21 + hydrogen bromide, Br: 4.7; 3.9; -0.7
CCOC1CCCc2cc(C(F)(F)F)cc(Br)c21 + chlorine, ClCl ⇌ CCOC1CCCc2cc(C(F)(F)F)c(Cl)c(Br)c21 + hydrogen chloride, Cl: -99.6; -95.8; 16.8
CCOC1CCCc2cc(C(F)(F)F)cc(Br)c21 + nitric acid, O[N+](=O)[O-] ⇌ CCOC1CCCc2c1c(Br)cc(C(F)(F)F)c2[N+](=O)[O-] + water, O: -90.7; -83.9; 14.7
C=CCCC(N)Oc1ccccc1 + methane, C ⇌ ethylene, C=C + CCCC(N)Oc1ccccc1: 21.2; 15.9; -2.8
C=CCCC(N)Oc1ccccc1 + 1,3-butadiene, C=CC=C ⇌ NC(CCC1CC=CCC1)Oc1ccccc1: -163.1; -99.1; 17.4
C=CCCC(N)Oc1ccccc1 + hydrogen chloride, Cl ⇌ CC(Cl)CCC(N)Oc1ccccc1: -78.8; -31.3; 5.5
C=CCCC(N)Oc1ccccc1 + water, O ⇌ NC(CCCCO)Oc1ccccc1: -29.9; 16.1; -2.8
C=CCCC(N)Oc1ccccc1 + nitric acid, O[N+](=O)[O-] ⇌ C=CCCC(N)Oc1cccc([N+](=O)[O-])c1 + water, O: -131.5; -125.2; 21.9
C=CCCC(N)Oc1ccccc1 + water, O ⇌ CC(O)CCC(N)Oc1ccccc1: -51.2; -3.5; 0.6
C=CCCC(N)Oc1ccccc1 + chlorine, ClCl ⇌ C=CC(Cl)CC(N)Oc1ccccc1 + hydrogen chloride, Cl: -121.0; -117.8; 20.6
C=CCCC(N)Oc1ccccc1 + hydrogen chloride, Cl ⇌ NC(CCCCCl)Oc1ccccc1: -61.0; -15.3; 2.7
O=[N+]([O-])c1ccnc(OC(F)(F)F)n1 + nitric acid, O[N+](=O)[O-] ⇌ O=[N+]([O-])c1cnc(OC(F)(F)F)nc1[N+](=O)[O-] + water, O: -69.7; -63.1; 11.1
O=[N+]([O-])c1ccnc(OC(F)(F)F)n1 + 3 hydrogen, [H][H] ⇌ Nc1ccnc(OC(F)(F)F)n1 + 2 water, O: -526.1; -512.5; 89.8
O=[N+]([O-])c1ccnc(OC(F)(F)F)n1 + chlorine, ClCl ⇌ O=[N+]([O-])c1nc(OC(F)(F)F)ncc1Cl + hydrogen chloride, Cl: -91.3; -90.0; 15.8
O=[N+]([O-])c1ccnc(OC(F)(F)F)n1 + nitric acid, O[N+](=O)[O-] ⇌ O=[N+]([O-])c1cc([N+](=O)[O-])nc(OC(F)(F)F)n1 + water, O: -91.6; -85.5; 15.0
O=[N+]([O-])c1ccnc(OC(F)(F)F)n1 + chlorine, ClCl ⇌ O=[N+]([O-])c1cc(Cl)nc(OC(F)(F)F)n1 + hydrogen chloride, Cl: -120.1; -117.5; 20.6
C[Si](C)(C)C1C=C(Cl)C1 + chlorine, ClCl ⇌ C[Si](C)(C)C1(Cl)C=C(Cl)C1 + hydrogen chloride, Cl: -133.1; -129.8; 22.7
C[Si](C)(C)C1C=C(Cl)C1 + chlorine, ClCl ⇌ C[Si](C)(C)C1C=C(Cl)C1Cl + hydrogen chloride, Cl: -123.0; -120.9; 21.2
C[Si](C)(C)C1C=C(Cl)C1 + hydrogen bromide, Br ⇌ C[Si](C)(C)C1CC(Cl)C1Br: -88.5; -41.7; 7.3
C[Si](C)(C)C1C=C(Cl)C1 + water, O ⇌ C[Si](C)(C)C1CC(Cl)C1O: -64.0; -14.1; 2.5
C[Si](C)(C)C1C=C(Cl)C1 + hydrogen chloride, Cl ⇌ C[Si](C)(C)C1CC(Cl)C1Cl: -80.8; -34.5; 6.0
C[Si](C)(C)C1C=C(Cl)C1 + water, O ⇌ C[Si](C)(C)C1CC(O)(Cl)C1: -72.5; -23.5; 4.1
C[Si](C)(C)C1C=C(Cl)C1 + hydrogen, [H][H] ⇌ C[Si](C)(C)C1CC(Cl)C1: -132.3; -94.5; 16.6
C[Si](C)(C)C1C=C(Cl)C1 + hydrogen chloride, Cl ⇌ C[Si](C)(C)C1CC(Cl)(Cl)C1: -67.7; -20.5; 3.6